## Deprotonation enthalpies (calculated, isolated molecules, 298.15 K, machine-learned potential, ±0.5 kcal/mol)

### O=Cc1csc(C(=O)O)n1

| ion formed | atom | deprotonation enthalpy (kcal/mol) |
| --- | --- | --- |
| O=Cc1csc(C(=O)[O-])n1 | O | 327.4 |

### O=Cc1csc(CO)n1

| ion formed | atom | deprotonation enthalpy (kcal/mol) |
| --- | --- | --- |
| O=Cc1csc(C[O-])n1 | O | 353.4 |

### O=Cc1csc(S)n1

| ion formed | atom | deprotonation enthalpy (kcal/mol) |
| --- | --- | --- |
| O=Cc1csc([S-])n1 | S | 321.6 |